Computed geometry and vibrations (isolated molecules, Å, at the energy minimum)

**COC/N=C\C=C/O, C5H9NO2**

17
COC/N=C\C=C/O
C 1.144 0.118 -1.291
H 0.529 0.891 2.997
H 0.176 -0.256 -3.177
H -1.084 -0.926 0.175
H 1.357 -0.409 2.111
H 0.142 2.072 0.987
C 0.390 -0.046 2.454
H -0.847 1.276 -0.272
C -1.130 -0.952 -1.764
C -0.039 1.140 0.450
H -1.786 -1.295 -2.553
H 2.111 -0.112 -1.737
H -0.078 -0.778 3.104
N 1.206 0.733 -0.170
O -0.498 0.157 1.361
O -1.602 -1.298 -0.567
C 0.008 -0.316 -2.110

Harmonic vibrations (cm^-1): 82, 108, 134, 201, 224, 244, 345, 396, 446, 595, 639, 749, 818, 831, 908, 937, 993, 1007, 1027, 1110, 1132, 1173, 1189, 1229, 1314, 1318, 1408, 1422, 1448, 1468, 1478, 1497, 1521, 1534, 1656, 1690, 3029, 3034, 3085, 3094, 3114, 3158, 3173, 3195, 3452
Zero-point energy: 374 kJ/mol
Entropy at 298.15 K (vibrations below 60 cm^-1 counted as 60): 375.5 J/(mol K)
Rotational constants (GHz): 3.121, 1.646, 1.207

**COC/N=C\C=C\O, C5H9NO2**

17
COC/N=C\C=C\O
C -0.426 -0.928 -3.064
H 1.139 -1.277 -0.249
H 0.049 2.324 2.720
H -0.509 0.156 -3.144
C 0.131 0.500 1.644
H -0.101 -0.170 4.012
O 0.600 -1.295 -2.164
C 0.263 1.151 0.348
N 0.361 0.601 -0.799
C 0.033 1.244 2.754
H 0.109 -0.581 1.710
H -1.389 -1.338 -2.739
C 0.349 -0.845 -0.867
O -0.095 0.791 4.017
H -0.626 -1.221 -0.522
H -0.166 -1.351 -4.029
H 0.278 2.240 0.369

Harmonic vibrations (cm^-1): 40, 108, 128, 139, 197, 229, 281, 347, 471, 477, 524, 560, 676, 835, 926, 971, 982, 999, 1090, 1139, 1163, 1182, 1188, 1234, 1250, 1331, 1345, 1379, 1412, 1435, 1472, 1492, 1496, 1524, 1674, 1702, 2946, 2999, 3062, 3085, 3098, 3148, 3176, 3203, 3815
Zero-point energy: 370 kJ/mol
Entropy at 298.15 K (vibrations below 60 cm^-1 counted as 60): 390.3 J/(mol K)
Rotational constants (GHz): 8.217, 0.697, 0.666